A distorted molecule: calculated forces (kcal/mol/Å, ±0.2) and positions (Å); atoms in the order of the SMILES, hydrogens last

## [SiH3]c1cc(C2CC2)n[nH]1

Energy above the relaxed shape: 6.5 kcal/mol

Si1: force (-9.7, 4.8, -15.2); at (-0.110, 3.048, 2.001)
C2: force (48.4, 27.0, 18.4); at (-0.237, 1.484, 0.985)
C3: force (-30.3, 5.8, 8.5); at (0.788, 0.614, 0.600)
C4: force (28.1, -22.6, -16.5); at (0.138, -0.343, -0.172)
C5: force (26.7, -24.4, -11.2); at (0.743, -1.511, -0.826)
C6: force (-8.0, 23.3, 8.7); at (0.254, -1.985, -2.206)
C7: force (-54.8, 32.2, 31.4); at (-0.029, -2.815, -1.018)
N8: force (-38.6, -8.6, -13.3); at (-1.127, -0.072, -0.319)
N9: force (-29.9, 1.9, -4.5); at (-1.324, 1.035, 0.386)
H10: force (-2.4, -8.4, 1.7); at (0.154, 4.272, 1.181)
H11: force (9.4, -4.0, 9.0); at (0.970, 2.938, 2.952)
H12: force (-1.7, 0.9, 2.0); at (-1.397, 3.237, 2.688)
H13: force (25.1, 5.0, 9.0); at (1.795, 0.593, 0.883)
H14: force (-20.5, 3.6, -3.8); at (1.829, -1.631, -0.637)
H15: force (12.7, -15.8, 1.5); at (-0.556, -1.349, -2.602)
H16: force (4.4, 2.8, -9.6); at (1.000, -2.363, -2.872)
H17: force (11.5, -14.5, -0.9); at (0.447, -3.742, -0.841)
H18: force (32.0, -7.1, -14.9); at (-1.079, -2.730, -0.599)
H19: force (-2.4, -1.7, -0.5); at (-2.238, 1.444, 0.418)